Conformers (calculated, isolated molecules, atoms numbered as in the SMILES, hydrogens last, machine-learned potential, ±0.4 kJ/mol)

COC(=O)[C@@H]1CC[C@@](C)(COC(N)=O)C1:

conformer,shape,energy above the lowest (kJ/mol)
1,C1-O2-C3-O4 -2°; O2-C3-C5-C6 -89°; C7-C8-C10-O11 -65°; C8-C10-O11-C12 105°; C10-O11-C12-N13 -176°,0.00
2,C1-O2-C3-O4 1°; O2-C3-C5-C6 -160°; C7-C8-C10-O11 -66°; C8-C10-O11-C12 106°; C10-O11-C12-N13 179°,1.38
3,C1-O2-C3-O4 2°; O2-C3-C5-C6 -164°; C7-C8-C10-O11 177°; C8-C10-O11-C12 -103°; C10-O11-C12-N13 175°,2.92
4,C1-O2-C3-O4 1°; O2-C3-C5-C6 -162°; C7-C8-C10-O11 -63°; C8-C10-O11-C12 176°; C10-O11-C12-N13 -177°,3.73
5,C1-O2-C3-O4 -1°; O2-C3-C5-C6 -75°; C7-C8-C10-O11 174°; C8-C10-O11-C12 178°; C10-O11-C12-N13 -178°,4.28

COC(=O)[C@@H]1CC[C@@H](C)[C@@]1(S)O[C@H]1CCNC[C@H]1N(C)CSC:

conformer,shape,energy above the lowest (kJ/mol)
1,C1-O2-C3-O4 -1°; O2-C3-C5-C6 -77°; C8-C10-S11-H36 40°; C8-C10-O12-C13 -170°; C10-O12-C13-C14 115°; O12 on C13 axial; N19 on C18 equatorial,0.00
2,C1-O2-C3-O4 -3°; O2-C3-C5-C6 54°; C8-C10-S11-H36 -47°; C8-C10-O12-C13 -155°; C10-O12-C13-C14 125°; O12 on C13 axial; N19 on C18 equatorial,10.15
3,C1-O2-C3-O4 1°; O2-C3-C5-C6 -119°; C8-C10-S11-H36 -146°; C8-C10-O12-C13 -103°; C10-O12-C13-C14 70°; O12 on C13 axial; N19 on C18 equatorial,20.36
4,C1-O2-C3-O4 -4°; O2-C3-C5-C6 101°; C8-C10-S11-H36 -156°; C8-C10-O12-C13 -160°; C10-O12-C13-C14 108°; O12 on C13 axial; N19 on C18 equatorial,22.25
5,C1-O2-C3-O4 2°; O2-C3-C5-C6 -126°; C8-C10-S11-H36 -38°; C8-C10-O12-C13 -75°; C10-O12-C13-C14 128°; O12 on C13 equatorial; N19 on C18 axial,24.53

COC(=O)[C@@H]1CC[C@@H](C)[C@]1(S)O[C@H]1CCNC[C@H]1N(C)CSC:

conformer,shape,energy above the lowest (kJ/mol)
1,C1-O2-C3-O4 -3°; O2-C3-C5-C6 11°; C8-C10-S11-H36 171°; C8-C10-O12-C13 67°; C10-O12-C13-C14 95°; O12 on C13 axial; N19 on C18 equatorial,0.00
2,C1-O2-C3-O4 4°; O2-C3-C5-C6 -171°; C8-C10-S11-H36 174°; C8-C10-O12-C13 67°; C10-O12-C13-C14 123°,16.42
3,C1-O2-C3-O4 -1°; O2-C3-C5-C6 11°; C8-C10-S11-H36 -34°; C8-C10-O12-C13 82°; C10-O12-C13-C14 113°,21.14
4,C1-O2-C3-O4 1°; O2-C3-C5-C6 -144°; C8-C10-S11-H36 -95°; C8-C10-O12-C13 -172°; C10-O12-C13-C14 144°,25.64
5,C1-O2-C3-O4 1°; O2-C3-C5-C6 -29°; C8-C10-S11-H36 174°; C8-C10-O12-C13 64°; C10-O12-C13-C14 126°,33.06

COC(=O)[C@@H]1CC[C@H](C)[C@@]1(S)O[C@H]1CCNC[C@@H]1N(C)CSC:

conformer,shape,energy above the lowest (kJ/mol)
1,C1-O2-C3-O4 -3°; O2-C3-C5-C6 -95°; C8-C10-S11-H36 52°; C8-C10-O12-C13 -179°; C10-O12-C13-C14 129°; O12 on C13 axial; N19 on C18 axial,0.00
2,C1-O2-C3-O4 5°; O2-C3-C5-C6 -149°; C8-C10-S11-H36 53°; C8-C10-O12-C13 -176°; C10-O12-C13-C14 111°; O12 on C13 equatorial; N19 on C18 equatorial,0.05
3,C1-O2-C3-O4 4°; O2-C3-C5-C6 -162°; C8-C10-S11-H36 -169°; C8-C10-O12-C13 176°; C10-O12-C13-C14 116°; O12 on C13 axial; N19 on C18 axial,1.14
4,C1-O2-C3-O4 -1°; O2-C3-C5-C6 47°; C8-C10-S11-H36 -141°; C8-C10-O12-C13 -174°; C10-O12-C13-C14 116°; O12 on C13 axial; N19 on C18 axial,2.93
5,C1-O2-C3-O4 0°; O2-C3-C5-C6 -53°; C8-C10-S11-H36 -171°; C8-C10-O12-C13 -80°; C10-O12-C13-C14 123°; O12 on C13 axial; N19 on C18 axial,9.61

COC(=O)[C@@H]1CC[C@@H](C)C[C@@]1(C)Br:

conformer,shape,energy above the lowest (kJ/mol)
1,C1-O2-C3-O4 3°; O2-C3-C5-C6 -122°; C3 on C5 equatorial; C9 on C8 equatorial; C12 on C11 axial; Br13 on C11 equatorial,0.00
2,C1-O2-C3-O4 -2°; O2-C3-C5-C6 61°; C3 on C5 equatorial; C9 on C8 equatorial; C12 on C11 axial; Br13 on C11 equatorial,7.00
3,C1-O2-C3-O4 -1°; O2-C3-C5-C6 -87°; C3 on C5 axial; C9 on C8 axial; C12 on C11 equatorial; Br13 on C11 axial,13.11

COC(=O)[C@@H]1CC[C@@H](C)C[C@]1(C)Br:

conformer,shape,energy above the lowest (kJ/mol)
1,C1-O2-C3-O4 -3°; O2-C3-C5-C6 21°; C3 on C5 equatorial; C9 on C8 equatorial; C12 on C11 equatorial; Br13 on C11 axial,0.00
2,C1-O2-C3-O4 2°; O2-C3-C5-C6 -152°; C3 on C5 equatorial; C9 on C8 equatorial; C12 on C11 equatorial; Br13 on C11 axial,1.37
3,C1-O2-C3-O4 -1°; O2-C3-C5-C6 -61°; C3 on C5 equatorial; C9 on C8 equatorial; C12 on C11 equatorial; Br13 on C11 axial,5.57
4,C1-O2-C3-O4 2°; O2-C3-C5-C6 129°; C3 on C5 equatorial; C9 on C8 equatorial; C12 on C11 equatorial; Br13 on C11 axial,10.00